Bonds broken and formed (computed, gas phase, 298.15 K, bond dissociation enthalpies in kcal/mol, ±0.5 kcal/mol)

CSc1coc(O)n1 + [H][H] → Oc1ncco1 + CS: ΔH -8.5 kcal/mol
  broken: C-S in CSc1coc(O)n1 92.8, H-H in [H][H] 104.1
  formed: C-H in Oc1ncco1 119.3, S-H in CS 86.1